Calculated tautomeric equilibria (gas phase, 298.15 K, machine-learned potential, ±0.013 eV):

| tautomer A | tautomer B | ΔH (A to B) (eV) | ΔG (A to B) (eV) |
| --- | --- | --- | --- |
| N#CCC=CO | N#CCCC=O | -0.387 | -0.402 |